**Deprotonation enthalpy by substituent, computed (gas phase, 298.15 K, from a machine-learned potential, ±0.6 kcal/mol)**

| substituent | molecule | product | deprotonation enthalpy (kcal/mol) |
| --- | --- | --- | --- |
| nitro | O=C(NCC1CC1)NC[N+](=O)[O-] | O=C(N[CH-][N+](=O)[O-])NCC1CC1 | 342.5 |
| formyl | O=CCNC(=O)NCC1CC1 | O=C[CH-]NC(=O)NCC1CC1 | 345.8 |
| acetyl | CC(=O)CNC(=O)NCC1CC1 | CC(=O)[CH-]NC(=O)NCC1CC1 | 353.5 |
| cyano | N#CCNC(=O)NCC1CC1 | N#C[CH-]NC(=O)NCC1CC1 | 355.4 |
| methylsulfonyl | CS(=O)(=O)CNC(=O)NCC1CC1 | CS(=O)(=O)[CH-]NC(=O)NCC1CC1 | 355.8 |
| methoxycarbonyl | COC(=O)CNC(=O)NCC1CC1 | COC(=O)[CH-]NC(=O)NCC1CC1 | 356.0 |
| carbamoyl | NC(=O)CNC(=O)NCC1CC1 | NC(=O)[CH-]NC(=O)NCC1CC1 | 360.5 |
| carboxy | O=C(O)CNC(=O)NCC1CC1 | O=C(O)[CH-]NC(=O)NCC1CC1 | 361.3 |